Computed geometry and vibrations (gas phase, Å, at the energy minimum):

NC[C@@H]1C[C@H]1c1ccco1, C8H11NO

Frequencies (harmonic, cm-1): 38, 75, 120, 128, 224, 261, 337, 358, 452, 460, 610, 637, 717, 746, 788, 814, 863, 874, 886, 898, 905, 947, 971, 990, 1030, 1072, 1096, 1104, 1111, 1122, 1130, 1174, 1216, 1223, 1244, 1263, 1340, 1376, 1395, 1412, 1449, 1495, 1506, 1554, 1649, 1668, 3035, 3082, 3142, 3147, 3154, 3237, 3258, 3269, 3292, 3494, 3577
Zero-point energy: 112.1 kcal/mol
Entropy at 298.15 K (vibrations below 60 cm^-1 counted as 60): 402.0 J/(mol K)
Rotational constants (GHz): 2.909, 0.789, 0.655

21
C8H11NO
C 0.72 -0.19 -0.27
H 0.88 -2.89 -0.06
H -0.51 4.37 -0.18
C -0.24 3.36 0.09
H 0.02 -0.12 -2.38
H 0.05 -2.03 2.03
H 1.22 -1.44 -2.03
C 0.36 1.21 -0.00
C -0.36 -1.22 -0.49
H -0.77 -3.32 -0.45
C 0.48 -0.76 -1.64
O 0.21 1.55 1.31
C 0.09 2.28 -0.79
H 1.60 -0.54 0.25
H 0.14 2.30 -1.87
H -1.44 -2.54 1.67
N -0.46 -2.73 1.51
H -1.37 -0.84 -0.45
C -0.16 -2.60 0.09
C -0.15 2.86 1.34
H -0.30 3.28 2.32

Nc1ccc([C@@H]2C[C@@H]2CCl)cc1, C10H12ClN

Frequencies (harmonic, cm-1): 30, 61, 95, 144, 174, 233, 276, 313, 348, 375, 402, 418, 491, 500, 579, 633, 651, 708, 736, 752, 818, 830, 840, 848, 858, 898, 955, 965, 974, 1020, 1034, 1065, 1078, 1098, 1132, 1143, 1150, 1196, 1200, 1235, 1262, 1294, 1305, 1323, 1355, 1399, 1426, 1464, 1487, 1501, 1563, 1629, 1658, 1676, 3086, 3142, 3146, 3151, 3169, 3172, 3177, 3188, 3193, 3234, 3565, 3667
Zero-point energy: 125.1 kcal/mol
Entropy at 298.15 K (vibrations below 60 cm^-1 counted as 60): 439.4 J/(mol K)
Rotational constants (GHz): 1.330, 0.512, 0.410

24
C10H12ClN
C -1.38 2.28 0.68
C 0.03 1.08 2.45
H 0.31 1.87 3.15
H 2.47 -3.18 -1.95
H 2.87 -1.88 -2.90
H -2.23 2.95 0.63
C -0.61 0.00 -0.30
C -1.31 1.32 1.84
H -0.45 2.70 0.33
C 1.06 -0.24 -2.05
C 1.24 -1.58 -1.72
H 0.80 0.97 1.70
N 2.12 -2.39 -2.46
C -1.61 0.82 0.45
H -2.13 1.33 2.54
C 0.48 -2.13 -0.68
C -0.43 -1.35 0.01
Cl 0.03 -0.44 3.41
H -1.00 -1.78 0.82
H 0.61 -3.17 -0.42
H -2.64 0.52 0.30
H 1.63 0.19 -2.86
H 0.01 1.57 -1.62
C 0.14 0.53 -1.35

Nc1ccc([C@@H]2C[C@@H]2CO)cc1, C10H13NO

Frequencies (harmonic, cm-1): 32, 60, 113, 161, 190, 247, 272, 324, 350, 376, 393, 419, 462, 487, 514, 593, 634, 651, 710, 746, 812, 833, 838, 848, 858, 911, 956, 964, 974, 1012, 1033, 1069, 1075, 1076, 1103, 1135, 1146, 1163, 1188, 1200, 1237, 1263, 1306, 1327, 1353, 1361, 1403, 1414, 1444, 1465, 1502, 1509, 1562, 1628, 1658, 1676, 3021, 3097, 3145, 3152, 3161, 3171, 3172, 3180, 3194, 3234, 3565, 3667, 3808
Zero-point energy: 133.8 kcal/mol
Entropy at 298.15 K (vibrations below 60 cm^-1 counted as 60): 434.0 J/(mol K)
Rotational constants (GHz): 1.826, 0.577, 0.522

25
C10H13NO
H 1.00 -0.52 1.90
H -1.24 1.37 2.97
H -2.43 0.27 1.16
H 0.32 -3.27 -0.63
C -0.73 -0.07 -0.14
C 0.74 1.39 2.03
C -1.45 2.22 0.93
H -2.37 2.73 1.18
H -0.34 1.53 -1.51
H 1.13 1.59 1.02
H 1.85 -3.26 -2.51
H -0.96 -1.90 0.95
C -0.19 0.48 -1.30
N 1.43 -2.43 -2.90
H -0.82 2.73 0.23
C 0.54 -0.28 -2.20
C 0.19 -2.22 -0.82
H 1.12 2.17 2.69
O 1.25 0.17 2.53
C -0.76 1.42 2.00
C -1.49 0.72 0.87
C -0.54 -1.44 0.07
C 0.74 -1.64 -1.97
H 2.09 -1.92 -3.46
H 0.94 0.17 -3.09

Nc1ccc([C@@H]2C[C@H]2N)cc1, C9H12N2

Frequencies (harmonic, cm-1): 19, 86, 109, 214, 241, 269, 314, 348, 368, 413, 416, 476, 501, 552, 640, 650, 712, 753, 824, 830, 834, 849, 854, 915, 940, 955, 973, 1003, 1035, 1060, 1093, 1106, 1120, 1142, 1172, 1194, 1234, 1246, 1273, 1303, 1314, 1349, 1351, 1437, 1462, 1501, 1563, 1628, 1657, 1662, 1675, 3107, 3146, 3152, 3164, 3167, 3181, 3185, 3243, 3504, 3563, 3588, 3665
Zero-point energy: 123.4 kcal/mol
Entropy at 298.15 K (vibrations below 60 cm^-1 counted as 60): 413.7 J/(mol K)
Rotational constants (GHz): 3.441, 0.551, 0.491

23
C9H12N2
H -2.87 -1.44 0.46
N -1.61 -3.34 1.81
H -0.19 2.51 0.19
C -1.79 -1.35 0.43
C 0.38 -2.18 1.05
C -1.19 -0.29 -0.23
C 1.85 1.85 -0.32
H -1.04 -4.16 1.91
C -1.01 -2.31 1.08
C 0.20 -0.15 -0.27
C 0.49 2.40 -0.65
H 2.04 -1.02 0.37
C 0.83 0.98 -1.01
H 1.00 0.83 -2.07
H -1.81 0.44 -0.73
N 0.42 3.34 -1.73
H -2.54 -3.58 1.50
C 0.97 -1.11 0.38
H 1.00 -2.91 1.56
H 0.63 4.28 -1.40
H 2.67 2.22 -0.92
H -0.51 3.36 -2.13
H 2.07 1.64 0.71

O=C(O)[C@@H]1C[C@H]1CCl, C5H7ClO2

Frequencies (harmonic, cm-1): 50, 84, 114, 197, 265, 361, 396, 446, 609, 637, 742, 764, 814, 839, 900, 948, 973, 1022, 1079, 1116, 1129, 1138, 1176, 1223, 1255, 1296, 1308, 1400, 1460, 1492, 1509, 1807, 3085, 3146, 3152, 3190, 3208, 3252, 3771
Zero-point energy: 73.4 kcal/mol
Entropy at 298.15 K (vibrations below 60 cm^-1 counted as 60): 379.7 J/(mol K)
Rotational constants (GHz): 2.917, 0.936, 0.804

15
C5H7ClO2
O 0.23 2.56 1.18
Cl 2.65 -1.45 -0.18
H -1.28 -0.30 -1.73
C 1.01 -1.55 -0.88
H -0.01 2.96 2.03
H 1.06 -1.10 -1.87
H 0.55 1.15 -0.82
C -0.09 0.64 -0.12
H -2.11 -0.26 -0.09
O -1.09 0.96 2.02
C -0.39 1.37 1.13
H 0.78 -2.61 -0.98
C -1.19 -0.25 -0.66
H -0.13 -1.25 0.98
C 0.01 -0.86 -0.02

O=C(O)[C@@H]1C[C@@H]1F, C4H5FO2

Frequencies (harmonic, cm-1): 64, 151, 229, 394, 444, 472, 608, 646, 765, 793, 820, 863, 998, 1043, 1077, 1100, 1134, 1164, 1183, 1244, 1317, 1406, 1445, 1494, 1820, 3156, 3199, 3213, 3259, 3775
Zero-point energy: 56.2 kcal/mol
Entropy at 298.15 K (vibrations below 60 cm^-1 counted as 60): 337.7 J/(mol K)
Rotational constants (GHz): 4.632, 2.036, 1.906

12
C4H5FO2
F 1.63 -0.95 -0.83
C -0.54 -0.02 -0.14
H -0.99 -1.91 0.99
H 0.11 3.06 -0.28
H -0.11 -1.80 -1.40
C 0.15 1.25 0.17
H 0.52 -0.99 1.52
C -0.21 -1.21 0.75
C 0.30 -1.17 -0.63
O 1.07 1.39 0.93
O -0.39 2.27 -0.52
H -1.53 0.07 -0.56